Computed bond lengths and angles of CC[C@@H]1CCC[C@@H](S)[C@@]1(C#N)[N+](=O)[O-] (gas phase, atoms numbered as in the SMILES, hydrogens last)

bond,length (Å)
C1-C2,1.523
C2-C3,1.531
C3-C4,1.533
C4-C5,1.523
C5-C6,1.523
C6-C7,1.528
C7-S8,1.818
C7-C9,1.555
C9-C10,1.469
C10#N11,1.156
C9-N12,1.532
N12=O13,1.215
N12-O14,1.220
C9-C3,1.533

angle,value (degrees)
C1-C2-C3,112.4
C2-C3-C4,111.2
C2-C3-C9,112.2
C4-C3-C9,109.1
C3-C4-C5,113.2
C4-C5-C6,110.4
C5-C6-C7,111.5
C6-C7-S8,108.6
C6-C7-C9,109.3
S8-C7-C9,112.9
C7-C9-C10,108.2
C7-C9-N12,105.7
C7-C9-C3,113.7
C10-C9-N12,106.6